Calculated positions (Å) and forces (eV/Å, ±0.009), a distorted molecule. Atoms in the order of the SMILES, hydrogens last

NC(=O)/N=C\C=C/c1ccco1:

Energy above the relaxed shape: 3.336 eV

20
positions, forces
N -4.142 -0.076 0.969 -1.808 3.070 0.742
C -3.482 -0.122 -0.216 4.025 -3.748 -1.386
O -3.562 -1.144 -0.972 -0.492 3.397 1.479
N -2.364 0.817 -0.307 -1.792 0.595 -0.544
C -1.109 0.532 -0.297 -1.565 -0.553 1.558
C -0.656 -0.831 0.033 -3.057 0.962 -1.485
C 0.578 -1.174 0.023 3.403 7.893 -0.627
C 1.830 -0.302 -0.025 -0.719 -2.646 -0.664
C 3.192 -0.624 -0.019 -2.652 -1.274 0.275
C 3.801 0.594 -0.232 8.566 -2.335 1.477
C 2.894 1.492 -0.219 2.352 9.786 -2.828
O 1.764 0.995 -0.270 -6.998 -0.415 0.695
H -5.017 -0.630 0.862 0.859 0.859 0.598
H -4.227 0.947 1.415 0.063 -3.288 -1.385
H -0.437 1.401 -0.293 -0.141 -0.689 -0.383
H -1.413 -1.608 0.003 -0.076 0.213 0.320
H 0.985 -1.989 0.192 2.390 -8.425 1.452
H 3.617 -1.586 0.167 0.167 -0.212 -0.072
H 4.956 0.710 -0.132 -2.462 0.104 -0.498
H 2.953 2.675 -0.545 -0.061 -3.295 1.274

Bond to hydrogen, length, relaxed length, force on H away from its neighbour:
N1–H13 1.041 1.004 -1.240
N1–H14 1.119 1.002 -3.562
C5–H15 1.099 1.083 -0.633
C6–H16 1.085 1.081 -0.108
C7–H17 0.927 1.082 8.726
C9–H18 1.068 1.076 0.245
C10–H19 1.165 1.075 -2.473
C11–H20 1.229 1.074 -3.514